# Isomers (calculated, isolated molecules, 298.15 K)

## C5H9BO5 (±0.9 kJ/mol)

| isomer | ΔH relative to the lowest isomer listed (kJ/mol) |
| --- | --- |
| COC(=O)[C@H](O)/C=C/B(O)O | 0 |
| COC(=O)[C@H](O)/C=C\B(O)O | 2 |

## C11H11N5O4S2 (±4 kJ/mol)

| isomer | ΔH relative to the lowest isomer listed (kJ/mol) |
| --- | --- |
| CS(=O)(=O)[C@H]1NCc2cccc(C(=O)Nc3nnns3)c2O1 | 0 |
| C#Cc1c(OC)cnnc1N(C)S(=O)(=O)c1nnc(OC)s1 | 369 |

## C8H17BrN2O (±0.9 kJ/mol)

| isomer | ΔH relative to the lowest isomer listed (kJ/mol) |
| --- | --- |
| NN[C@H]1C[C@H](CO)CCC[C@@H]1Br | 0 |
| NN[C@H]1C[C@@H](CO)CCC[C@@H]1Br | 6 |
| NN[C@H]1C[C@@H](CO)CCC[C@H]1Br | 6 |
| NN[C@H]1C[C@H](CO)CCC[C@H]1Br | 13 |

## C12H11NO4S (±3 kJ/mol)

| isomer | ΔH relative to the lowest isomer listed (kJ/mol) |
| --- | --- |
| COC(=O)c1ccc2ccc(S(C)(=O)=O)cc2n1 | 0 |
| CS(=O)(=O)[C@H]1C(=O)OC[C@@H]1c1ccc(C#N)cc1 | 20 |
| CS(=O)(=O)[C@H]1COC(=O)[C@@H]1c1ccc(C#N)cc1 | 22 |
| CS(=O)(=O)C(=O)CCC(=O)c1ccc(C#N)cc1 | 75 |
| CS(=O)(=O)/C=C/C(=O)OCc1ccc(C#N)cc1 | 97 |